## Reaction thermochemistry, calculated (gas phase, 298.15 K, ±0.6 kcal/mol)

| reaction | heat of reaction (kcal/mol) | Gibbs energy of reaction (kcal/mol) | log10 K |
| --- | --- | --- | --- |
| Nc1cnc(Br)nc1 + chlorine (ClCl) = Nc1cnc(Br)nc1Cl + hydrogen chloride (Cl) | -31.6 | -30.9 | 22.7 |
| Nc1cnc(Br)nc1 + hydrogen chloride (Cl) = Nc1cnc(Cl)nc1 + hydrogen bromide (Br) | 0.3 | 0.3 | -0.2 |